# Electron affinities of radicals (computed, gas phase, 298.15 K, from a machine-learned potential, ±0.02 eV)

radical: anion, electron affinity (eV)
[CH2]C(=O)c1ccc(O)s1: [CH2-]C(=O)c1ccc(O)s1, 2.126
[CH2]C(=O)c1ccc(C2CO2)s1: [CH2-]C(=O)c1ccc(C2CO2)s1, 2.234
[CH2]C(=O)c1ccc(S(C)(=O)=O)s1: [CH2-]C(=O)c1ccc(S(C)(=O)=O)s1, 2.684
CC(=O)c1ccc([O])s1: CC(=O)c1ccc([O-])s1, 2.709
[CH2]S(=O)(=O)c1ccc(C(C)=O)s1: [CH2-]S(=O)(=O)c1ccc(C(C)=O)s1, 2.756